**Geometry and vibrations, computed (gas phase, Å, at the energy minimum)**

CC(=O)c1cocc1Br, C6H5BrO2

Harmonic vibrations (cm^-1): 39, 143, 174, 196, 234, 250, 320, 404, 532, 552, 613, 636, 648, 776, 850, 882, 967, 1032, 1047, 1082, 1173, 1201, 1239, 1330, 1380, 1405, 1467, 1483, 1549, 1594, 1740, 3049, 3121, 3167, 3295, 3299
Zero-point energy: 256 kJ/mol
Entropy at 298.15 K (vibrations below 60 cm^-1 counted as 60): 389.0 J/(mol K)
Rotational constants (GHz): 1.581, 0.935, 0.590

14
CC(=O)c1cocc1Br
C -1.13 -0.81 1.72
C -0.36 0.39 1.26
O -0.20 1.35 1.98
C 0.23 0.40 -0.10
C 0.95 1.46 -0.57
O 1.38 1.25 -1.82
C 0.95 0.02 -2.19
C 0.24 -0.55 -1.18
Br -0.52 -2.25 -1.29
H -1.97 -1.00 1.05
H -1.48 -0.64 2.73
H -0.50 -1.70 1.68
H 1.20 2.40 -0.11
H 1.21 -0.32 -3.18

CC(=O)c1cocc1C(C)C, C9H12O2

Harmonic vibrations (cm^-1): 47, 88, 111, 143, 160, 183, 224, 247, 278, 306, 354, 427, 438, 534, 576, 615, 630, 663, 702, 791, 830, 886, 910, 934, 958, 978, 1047, 1066, 1082, 1114, 1140, 1178, 1197, 1240, 1260, 1332, 1340, 1360, 1394, 1400, 1420, 1438, 1478, 1488, 1494, 1498, 1513, 1519, 1576, 1627, 1738, 3030, 3033, 3047, 3062, 3102, 3109, 3118, 3118, 3137, 3166, 3276, 3290
Zero-point energy: 505 kJ/mol
Entropy at 298.15 K (vibrations below 60 cm^-1 counted as 60): 435.1 J/(mol K)
Rotational constants (GHz): 1.497, 0.976, 0.642

23
CC(=O)c1cocc1C(C)C
C -1.83 2.58 1.29
C -1.15 1.25 1.10
O -1.38 0.31 1.84
C -0.19 1.12 -0.01
C 0.15 2.12 -0.87
O 1.07 1.71 -1.76
C 1.34 0.40 -1.45
C 0.60 -0.03 -0.40
C 0.58 -1.40 0.20
C 1.79 -2.21 -0.23
C -0.71 -2.13 -0.17
H -2.51 2.51 2.13
H -2.38 2.86 0.39
H -1.09 3.36 1.48
H -0.17 3.15 -0.97
H 2.07 -0.08 -2.07
H 0.59 -1.28 1.29
H 1.78 -2.39 -1.30
H 2.73 -1.71 0.03
H 1.78 -3.19 0.26
H -1.58 -1.57 0.16
H -0.77 -2.27 -1.25
H -0.74 -3.11 0.31

CC(=O)c1cocc1C1CC1, C9H10O2

Harmonic vibrations (cm^-1): 42, 58, 111, 133, 155, 180, 222, 324, 378, 433, 522, 572, 612, 624, 654, 697, 778, 800, 828, 838, 888, 914, 937, 959, 1047, 1051, 1062, 1076, 1084, 1115, 1129, 1188, 1202, 1208, 1243, 1261, 1333, 1374, 1405, 1448, 1473, 1478, 1487, 1515, 1583, 1639, 1740, 3046, 3118, 3147, 3152, 3165, 3192, 3234, 3248, 3276, 3288
Zero-point energy: 447 kJ/mol
Entropy at 298.15 K (vibrations below 60 cm^-1 counted as 60): 422.5 J/(mol K)
Rotational constants (GHz): 1.584, 0.982, 0.638

21
CC(=O)c1cocc1C1CC1
C -1.09 1.26 2.82
C -0.72 0.26 1.75
O -0.61 -0.92 1.99
C -0.51 0.79 0.39
C -0.67 2.08 -0.01
O -0.41 2.21 -1.33
C -0.08 0.97 -1.79
C -0.11 0.05 -0.79
C 0.21 -1.39 -0.87
C 1.64 -1.83 -0.69
C 0.99 -1.92 -2.04
H -1.21 0.73 3.76
H -0.31 2.01 2.92
H -2.02 1.77 2.57
H -0.96 2.97 0.50
H 0.15 0.90 -2.83
H -0.53 -2.05 -0.44
H 1.82 -2.74 -0.14
H 2.37 -1.05 -0.54
H 0.73 -2.89 -2.42
H 1.31 -1.22 -2.80

CC(=O)c1cocc1C=O, C7H6O3

Harmonic vibrations (cm^-1): 50, 97, 113, 154, 175, 224, 248, 350, 419, 550, 571, 614, 634, 671, 783, 811, 854, 902, 964, 1028, 1049, 1087, 1092, 1185, 1245, 1249, 1326, 1380, 1405, 1455, 1478, 1487, 1577, 1606, 1736, 1745, 3045, 3047, 3119, 3168, 3282, 3296
Zero-point energy: 307 kJ/mol
Entropy at 298.15 K (vibrations below 60 cm^-1 counted as 60): 400.9 J/(mol K)
Rotational constants (GHz): 1.972, 1.174, 0.739

16
CC(=O)c1cocc1C=O
C 0.03 1.24 2.23
C 0.46 0.13 1.30
O 1.25 -0.72 1.65
C -0.12 0.12 -0.05
C -1.02 1.01 -0.55
O -1.34 0.70 -1.83
C -0.64 -0.41 -2.16
C 0.14 -0.82 -1.12
C 1.03 -1.99 -1.16
O 1.13 -2.68 -2.15
H -1.05 1.20 2.39
H 0.55 1.12 3.18
H 0.27 2.21 1.80
H -1.50 1.88 -0.14
H -0.77 -0.79 -3.15
H 1.59 -2.21 -0.24